# Computed bond dissociation enthalpies (gas phase, 298.15 K, from a machine-learned potential, ±0.03 eV)

## C1=CC2C(=C1)C=CC2Oc1ccccc1

bond: radicals formed; bond dissociation enthalpy (eV)
- C-O: [CH]1C=CC2=CC=CC12 + [O]c1ccccc1; 2.130
- C-H: C1=C[C]2C(=C1)C=CC2Oc1ccccc1 + [H]; 3.296
- C-H: C1=CC2[C](Oc3ccccc3)C=CC2=C1 + [H]; 3.451
- C-O: [O]C1C=CC2=CC=CC21 + [c]1ccccc1; 4.430
- C-H: [c]1ccccc1OC1C=CC2=CC=CC21 + [H]; 4.867
- C-H: [c]1cccc(OC2C=CC3=CC=CC32)c1 + [H]; 4.874
- C-H: [c]1ccc(OC2C=CC3=CC=CC32)cc1 + [H]; 4.931
- C-H: [C]1=CC(Oc2ccccc2)C2C=CC=C12 + [H]; 4.965
- C-H: [C]1=CC2C(=C1)C=CC2Oc1ccccc1 + [H]; 4.974
- C-H: [C]1=CC2=CC=CC2C1Oc1ccccc1 + [H]; 4.985
- C-H: [C]1=CC=C2C=CC(Oc3ccccc3)C12 + [H]; 5.003
- C-H: [C]1=C2C=CC(Oc3ccccc3)C2C=C1 + [H]; 5.014

## C1=CC2C(=C1)C=CC2c1ccccc1

- C-H: C1=C[C]2C(=C1)C=CC2c1ccccc1 + [H]; 3.199
- C-H: C1=CC2[C](c3ccccc3)C=CC2=C1 + [H]; 3.228
- C-C: [CH]1C=CC2=CC=CC12 + [c]1ccccc1; 3.639
- C-H: [c]1cccc(C2C=CC3=CC=CC32)c1 + [H]; 4.879
- C-H: [c]1ccccc1C1C=CC2=CC=CC21 + [H]; 4.886
- C-H: [c]1ccc(C2C=CC3=CC=CC32)cc1 + [H]; 4.894
- C-H: [C]1=CC2=CC=CC2C1c1ccccc1 + [H]; 4.955
- C-H: [C]1=CC(c2ccccc2)C2C=CC=C12 + [H]; 4.964
- C-H: [C]1=CC2C(=C1)C=CC2c1ccccc1 + [H]; 4.967
- C-H: [C]1=C2C=CC(c3ccccc3)C2C=C1 + [H]; 5.002
- C-H: [C]1=CC=C2C=CC(c3ccccc3)C12 + [H]; 5.015

## C1=CC2C(=C1)C=CC2c1ccco1

- C-H: C1=CC2[C](c3ccco3)C=CC2=C1 + [H]; 3.174
- C-H: C1=C[C]2C(=C1)C=CC2c1ccco1 + [H]; 3.229
- C-C: [CH]1C=CC2=CC=CC12 + [c]1ccco1; 4.019
- C-H: [C]1=CC(c2ccco2)C2C=CC=C12 + [H]; 4.964
- C-H: [C]1=CC2C(=C1)C=CC2c1ccco1 + [H]; 4.969
- C-H: [C]1=CC2=CC=CC2C1c1ccco1 + [H]; 4.970
- C-H: [C]1=C2C=CC(c3ccco3)C2C=C1 + [H]; 5.005
- C-H: [C]1=CC=C2C=CC(c3ccco3)C12 + [H]; 5.015
- C-H: [c]1ccc(C2C=CC3=CC=CC32)o1 + [H]; 5.189
- C-H: [c]1coc(C2C=CC3=CC=CC32)c1 + [H]; 5.194
- C-H: [c]1ccoc1C1C=CC2=CC=CC21 + [H]; 5.200